Electron affinities of radicals (calculated, isolated molecules, 298.15 K, ±1.9 kJ/mol)

radical: anion, electron affinity (kJ/mol)
[NH]Nc1noc(O)n1: [NH-]Nc1noc(O)n1, 79.5
N[N]c1noc(O)n1: N[N-]c1noc(O)n1, 154.9
NNc1noc([O])n1: NNc1noc([O-])n1, 308.0
[NH]Nc1nonc1N: [NH-]Nc1nonc1N, 127.6
N[N]c1nonc1N: N[N-]c1nonc1N, 156.7
[NH]c1nonc1NN: [NH-]c1nonc1NN, 228.6
[NH]Nc1nscc1C(NN)c1nncc(N)n1: [NH-]Nc1nscc1C(NN)c1nncc(N)n1, 90.1
N[N]c1nscc1C(NN)c1nncc(N)n1: N[N-]c1nscc1C(NN)c1nncc(N)n1, 160.6
N[N]C(c1nncc(N)n1)c1csnc1NN: N[N-]C(c1nncc(N)n1)c1csnc1NN, 120.1
[NH]NC(c1nncc(N)n1)c1csnc1NN: [NH-]NC(c1nncc(N)n1)c1csnc1NN, 105.2
[NH]c1cnnc(C(NN)c2csnc2NN)n1: [NH-]c1cnnc(C(NN)c2csnc2NN)n1, 354.3